# Calculated acidities (gas phase, 298.15 K, from a machine-learned potential, ±0.02 eV)

## FC(F)c1cc[nH]n1

{"ion_formed": "FC(F)c1cc[n-]n1", "atom": "N", "deprotonation_enthalpy_ev": 14.871}

## O=CCCC(=O)[N+](=O)[O-]

{"ion_formed": "O=CC[CH-]C(=O)[N+](=O)[O-]", "atom": "C", "deprotonation_enthalpy_ev": 14.383}